Vibrations (computed, isolated molecules, harmonic)

CC(=O)/C=N/C(=O)CS, C5H7NO2S:

Vibrational wavenumbers, cm⁻¹: 18, 46, 85, 109, 124, 138, 200, 234, 274, 378, 500, 504, 539, 609, 691, 751, 809, 844, 892, 962, 1009, 1035, 1061, 1159, 1263, 1269, 1286, 1350, 1405, 1454, 1468, 1476, 1690, 1760, 1775, 2710, 3057, 3090, 3097, 3128, 3162, 3174
Zero-point energy: 3.136 eV
Entropy at 298.15 K (vibrations below 60 cm^-1 counted as 60): 432.8 J/(mol K)
Rotational constants (GHz): 2.167, 0.721, 0.631

CC(=O)/C=N\C(=O)CS, C5H7NO2S:

Vibrational wavenumbers, cm⁻¹: 35, 67, 112, 129, 147, 165, 252, 286, 291, 406, 421, 510, 562, 666, 694, 747, 786, 848, 872, 912, 989, 1025, 1053, 1172, 1213, 1249, 1272, 1393, 1405, 1442, 1471, 1480, 1715, 1759, 1782, 2717, 3043, 3072, 3111, 3123, 3148, 3173
Zero-point energy: 3.144 eV
Entropy at 298.15 K (vibrations below 60 cm^-1 counted as 60): 419.7 J/(mol K)
Rotational constants (GHz): 1.973, 1.040, 0.842

C#CCCC(O)(O)[N+](=O)[O-], C5H7NO4:

Vibrational wavenumbers, cm⁻¹: 46, 62, 124, 188, 192, 295, 312, 340, 350, 380, 404, 442, 481, 548, 578, 652, 674, 728, 759, 838, 849, 934, 941, 1006, 1063, 1148, 1184, 1262, 1293, 1360, 1364, 1375, 1409, 1470, 1482, 1495, 1628, 2171, 3067, 3091, 3114, 3154, 3456, 3712, 3764
Zero-point energy: 3.421 eV
Entropy at 298.15 K (vibrations below 60 cm^-1 counted as 60): 413.0 J/(mol K)
Rotational constants (GHz): 2.779, 0.842, 0.820

NC(=O)[C@H]1C[C@H]1/N=N/C1CCCCC1, C10H17N3O:

Vibrational wavenumbers, cm⁻¹: 18, 49, 64, 76, 114, 162, 227, 244, 260, 270, 332, 368, 405, 425, 462, 486, 503, 515, 542, 598, 617, 632, 756, 799, 801, 811, 852, 863, 881, 907, 927, 944, 972, 978, 994, 1051, 1062, 1069, 1077, 1094, 1108, 1122, 1139, 1165, 1180, 1208, 1209, 1227, 1278, 1291, 1298, 1332, 1340, 1346, 1372, 1385, 1387, 1388, 1391, 1401, 1423, 1488, 1489, 1492, 1494, 1499, 1512, 1600, 1634, 1756, 3010, 3021, 3024, 3028, 3033, 3035, 3080, 3081, 3083, 3085, 3090, 3154, 3173, 3208, 3252, 3535, 3689
Zero-point energy: 7.361 eV
Entropy at 298.15 K (vibrations below 60 cm^-1 counted as 60): 484.2 J/(mol K)
Rotational constants (GHz): 1.594, 0.285, 0.263

NC(=O)[C@H]1C[C@@H]1/N=N/C1CCCCC1, C10H17N3O:

Vibrational wavenumbers, cm⁻¹: 20, 49, 54, 68, 98, 157, 202, 218, 226, 241, 278, 326, 376, 398, 425, 447, 487, 500, 542, 564, 612, 622, 757, 801, 808, 821, 861, 889, 903, 910, 930, 944, 966, 984, 1007, 1051, 1069, 1072, 1080, 1093, 1104, 1109, 1123, 1132, 1170, 1203, 1208, 1236, 1271, 1278, 1291, 1297, 1331, 1341, 1363, 1372, 1387, 1388, 1389, 1400, 1446, 1488, 1490, 1492, 1494, 1499, 1512, 1594, 1629, 1762, 3016, 3020, 3022, 3026, 3031, 3034, 3077, 3078, 3080, 3083, 3088, 3158, 3181, 3188, 3263, 3608, 3748
Zero-point energy: 7.338 eV
Entropy at 298.15 K (vibrations below 60 cm^-1 counted as 60): 495.7 J/(mol K)
Rotational constants (GHz): 1.958, 0.239, 0.224

NS(=O)(=O)[C@H]1NCO[C@H]1CN[C@@H]1CC[C@H]2CCC[C@H]2C1, C13H25N3O3S:

Vibrational wavenumbers, cm⁻¹: 22, 32, 58, 70, 90, 104, 112, 145, 170, 178, 204, 212, 227, 264, 294, 306, 315, 328, 360, 364, 420, 450, 454, 480, 496, 503, 533, 598, 637, 655, 668, 682, 708, 776, 784, 793, 796, 822, 828, 844, 857, 897, 901, 908, 928, 938, 954, 974, 994, 997, 1012, 1040, 1046, 1062, 1067, 1072, 1077, 1098, 1111, 1130, 1140, 1148, 1158, 1177, 1181, 1187, 1198, 1220, 1230, 1236, 1240, 1262, 1272, 1286, 1291, 1300, 1309, 1314, 1326, 1331, 1344, 1348, 1354, 1364, 1367, 1385, 1392, 1395, 1403, 1406, 1412, 1418, 1428, 1444, 1483, 1486, 1492, 1495, 1497, 1500, 1506, 1524, 1551, 1588, 2971, 2995, 2997, 3016, 3017, 3017, 3025, 3032, 3042, 3046, 3054, 3058, 3060, 3067, 3074, 3081, 3086, 3094, 3094, 3108, 3115, 3204, 3496, 3564, 3608
Zero-point energy: 10.796 eV
Entropy at 298.15 K (vibrations below 60 cm^-1 counted as 60): 584.4 J/(mol K)
Rotational constants (GHz): 0.710, 0.157, 0.146